Relaxed molecules, calculated positions (bohr). Atoms in the order of the SMILES, hydrogens last

# C[Si](C)(C)CC(=S)Cc1ccccc1

Positions:
C1 6.156 3.203 2.048
Si2 4.418 1.248 -0.304
C3 3.324 3.272 -2.980
C4 6.474 -1.348 -1.516
C5 1.608 -0.325 1.298
C6 -0.377 1.514 2.023
S7 -0.337 3.083 4.676
C8 -2.479 1.877 0.121
C9 -4.200 -0.404 0.093
C10 -4.273 -2.026 -1.978
C11 -5.849 -4.133 -1.973
C12 -7.366 -4.634 0.111
C13 -7.299 -3.023 2.188
C14 -5.726 -0.922 2.180
H15 6.818 2.051 3.624
H16 7.799 4.092 1.171
H17 4.956 4.686 2.822
H18 4.943 4.144 -3.914
H19 2.094 4.791 -2.325
H20 2.300 2.182 -4.400
H21 7.128 -2.556 0.020
H22 8.136 -0.579 -2.462
H23 5.468 -2.531 -2.871
H24 0.853 -1.747 0.004
H25 2.371 -1.267 2.966
H26 -1.661 2.125 -1.756
H27 -3.538 3.570 0.611
H28 -3.105 -1.632 -3.610
H29 -5.896 -5.371 -3.598
H30 -8.593 -6.267 0.116
H31 -8.479 -3.399 3.815
H32 -5.663 0.326 3.798

Bonds of each atom but hydrogen, with their lengths:
C1: Si2 3.518, H15 2.061, H16 2.064, H17 2.059
Si2: C1 3.518, C3 3.529, C4 3.526, C5 3.597
C3: Si2 3.529, H18 2.062, H19 2.061, H20 2.062
C4: Si2 3.526, H21 2.061, H22 2.061, H23 2.061
C5: Si2 3.597, C6 2.801, H24 2.066, H25 2.062
C6: C5 2.801, S7 3.082, C8 2.858
S7: C6 3.082
C8: C6 2.858, C9 2.858, H26 2.062, H27 2.056
C9: C8 2.858, C10 2.632, C14 2.637
C10: C9 2.632, C11 2.631, H28 2.045
C11: C10 2.631, C12 2.626, H29 2.043
C12: C11 2.626, C13 2.629, H30 2.043
C13: C12 2.629, C14 2.625, H31 2.045
C14: C9 2.637, C13 2.625, H32 2.044

# CC(=O)OC1=CCC[C@@H]1c1ccccc1

Positions:
C1 0.122 -6.160 2.395
C2 1.547 -4.245 0.879
O3 2.177 -4.455 -1.290
O4 2.032 -2.157 2.296
C5 2.919 -0.046 1.038
C6 4.897 1.303 1.800
C7 5.245 3.564 0.112
C8 2.691 3.735 -1.278
C9 1.588 1.034 -1.242
C10 -1.252 0.908 -1.086
C11 -2.669 -0.021 -3.098
C12 -5.294 -0.122 -2.963
C13 -6.532 0.685 -0.792
C14 -5.131 1.599 1.239
C15 -2.514 1.709 1.089
H16 0.183 -7.971 1.438
H17 0.903 -6.304 4.289
H18 -1.831 -5.530 2.559
H19 6.122 0.798 3.351
H20 5.673 5.286 1.157
H21 6.806 3.247 -1.202
H22 1.429 4.972 -0.218
H23 2.850 4.480 -3.187
H24 2.189 -0.011 -2.914
H25 -1.705 -0.681 -4.777
H26 -6.367 -0.843 -4.545
H27 -8.569 0.601 -0.679
H28 -6.079 2.220 2.938
H29 -1.430 2.404 2.680

Bonds of each atom but hydrogen, with their lengths:
C1: C2 2.828, H16 2.049, H17 2.054, H18 2.059
C2: C1 2.828, O3 2.268, O4 2.570
O3: C2 2.268
O4: C2 2.570, C5 2.613
C5: O4 2.613, C6 2.513, C9 2.852
C6: C5 2.513, C7 2.843, H19 2.040
C7: C6 2.843, C8 2.913, H20 2.059, H21 2.065
C8: C7 2.913, C9 2.918, H22 2.061, H23 2.055
C9: C5 2.852, C8 2.918, C10 2.847, H24 2.061
C10: C9 2.847, C11 2.630, C15 2.639
C11: C10 2.630, C12 2.630, H25 2.045
C12: C11 2.630, C13 2.626, H26 2.043
C13: C12 2.626, C14 2.631, H27 2.042
C14: C13 2.631, C15 2.624, H28 2.042
C15: C10 2.639, C14 2.624, H29 2.047